Conformers, computed (isolated molecules, atoms numbered as in the SMILES, hydrogens last, ±0.4 kJ/mol)

COP(=O)(C/C=C/CCO)OC

conformer: shape | relative energy (kJ/mol)
1: C1-O2-P3-O4 47°; O2-P3-C5-C6 161°; P3-C5-C6-C7 92°; C6-C7-C8-C9 111°; C7-C8-C9-O10 -70° | 0.00
2: C1-O2-P3-O4 49°; O2-P3-C5-C6 55°; P3-C5-C6-C7 114°; C6-C7-C8-C9 118°; C7-C8-C9-O10 62° | 2.03
3: C1-O2-P3-O4 46°; O2-P3-C5-C6 -77°; P3-C5-C6-C7 6°; C6-C7-C8-C9 111°; C7-C8-C9-O10 -63° | 3.08
4: C1-O2-P3-O4 -47°; O2-P3-C5-C6 -161°; P3-C5-C6-C7 -96°; C6-C7-C8-C9 13°; C7-C8-C9-O10 66° | 3.93
5: C1-O2-P3-O4 49°; O2-P3-C5-C6 53°; P3-C5-C6-C7 117°; C6-C7-C8-C9 -115°; C7-C8-C9-O10 -179° | 4.61

COP(=O)(C/C=C\CCO)OC

1: C1-O2-P3-O4 35°; O2-P3-C5-C6 171°; P3-C5-C6-C7 -110°; C6-C7-C8-C9 87°; C7-C8-C9-O10 -74°; hydrogen bond O10-H···O4 1.88 Å | 0.00
2: C1-O2-P3-O4 178°; O2-P3-C5-C6 -179°; P3-C5-C6-C7 111°; C6-C7-C8-C9 -86°; C7-C8-C9-O10 78°; hydrogen bond O10-H···O4 1.88 Å | 12.56
3: C1-O2-P3-O4 -46°; O2-P3-C5-C6 69°; P3-C5-C6-C7 80°; C6-C7-C8-C9 32°; C7-C8-C9-O10 -81°; hydrogen bond O10-H···O4 1.89 Å | 19.58
4: C1-O2-P3-O4 -29°; O2-P3-C5-C6 58°; P3-C5-C6-C7 -100°; C6-C7-C8-C9 -100°; C7-C8-C9-O10 62° | 21.08

COP(=O)(C/C=C/CF)OC

1: C1-O2-P3-O4 -52°; O2-P3-C5-C6 -175°; P3-C5-C6-C7 109°; C6-C7-C8-F9 116°; O2-P3-O10-C11 -154° | 0.00
2: C1-O2-P3-O4 44°; O2-P3-C5-C6 -76°; P3-C5-C6-C7 119°; C6-C7-C8-F9 122°; O2-P3-O10-C11 159° | 5.02
3: C1-O2-P3-O4 -31°; O2-P3-C5-C6 51°; P3-C5-C6-C7 119°; C6-C7-C8-F9 121°; O2-P3-O10-C11 74° | 6.61
4: C1-O2-P3-O4 51°; O2-P3-C5-C6 54°; P3-C5-C6-C7 -118°; C6-C7-C8-F9 2°; O2-P3-O10-C11 159° | 6.91
5: C1-O2-P3-O4 -28°; O2-P3-C5-C6 170°; P3-C5-C6-C7 115°; C6-C7-C8-F9 123°; O2-P3-O10-C11 78° | 8.50

COP(=O)(C/C=C\CF)OC

1: C1-O2-P3-O4 49°; O2-P3-C5-C6 168°; P3-C5-C6-C7 77°; C6-C7-C8-F9 137°; O2-P3-O10-C11 151° | 0.00
2: C1-O2-P3-O4 -49°; O2-P3-C5-C6 -173°; P3-C5-C6-C7 94°; C6-C7-C8-F9 130°; O2-P3-O10-C11 -144° | 2.85
3: C1-O2-P3-O4 -46°; O2-P3-C5-C6 72°; P3-C5-C6-C7 -93°; C6-C7-C8-F9 -131°; O2-P3-O10-C11 -158° | 4.87
4: C1-O2-P3-O4 -36°; O2-P3-C5-C6 50°; P3-C5-C6-C7 -117°; C6-C7-C8-F9 80°; O2-P3-O10-C11 73° | 5.86

COP(=O)(OC)OC/C=C\CN

1: C1-O2-P3-O4 44°; O2-P3-O5-C6 -71°; O2-P3-O7-C8 125°; P3-O7-C8-C9 -87°; O7-C8-C9-C10 115°; hydrogen bond N12-H···O4 2.13 Å | 0.00
2: C1-O2-P3-O4 49°; O2-P3-O5-C6 -80°; O2-P3-O7-C8 160°; P3-O7-C8-C9 -102°; O7-C8-C9-C10 120°; hydrogen bond N12-H···O4 2.06 Å | 5.88
3: C1-O2-P3-O4 -177°; O2-P3-O5-C6 84°; O2-P3-O7-C8 -166°; P3-O7-C8-C9 100°; O7-C8-C9-C10 -111°; hydrogen bond N12-H···O4 2.18 Å | 6.60
4: C1-O2-P3-O4 178°; O2-P3-O5-C6 -86°; O2-P3-O7-C8 172°; P3-O7-C8-C9 -103°; O7-C8-C9-C10 118°; hydrogen bond N12-H···O4 2.08 Å | 9.82
5: C1-O2-P3-O4 48°; O2-P3-O5-C6 -80°; O2-P3-O7-C8 162°; P3-O7-C8-C9 -137°; O7-C8-C9-C10 89° | 12.46

CP(C)(=O)C/C=C/CBr

1: C1-P2-C5-C6 -178°; P2-C5-C6-C7 115°; C6-C7-C8-Br9 112° | 0.00
2: C1-P2-C5-C6 -59°; P2-C5-C6-C7 101°; C6-C7-C8-Br9 110° | 0.42
3: C1-P2-C5-C6 180°; P2-C5-C6-C7 117°; C6-C7-C8-Br9 -114° | 1.77
4: C1-P2-C5-C6 -51°; P2-C5-C6-C7 -109°; C6-C7-C8-Br9 114° | 4.32
5: C1-P2-C5-C6 -172°; P2-C5-C6-C7 -32°; C6-C7-C8-Br9 -110° | 6.03